Heats of reaction, computed (gas phase, 298.15 K, machine-learned potential, ±3 kJ/mol)

reaction	reaction enthalpy (kJ/mol)	ΔG (kJ/mol)
COC1(C)CCC(CBr)C1(C)O + chlorine (ClCl) -> COC1(C)CCC(C(Cl)Br)C1(C)O + hydrogen chloride (Cl)	-106.6	-101.7
COC1(C)CCC(CBr)C1(C)O -> C=C1C(CBr)CCC1(C)OC + water (O)	59.8	12.9
COC1(C)CCCC1 + chlorine (ClCl) -> COC1(C)CCC(Cl)C1 + hydrogen chloride (Cl)	-134.2	-127.8
COC1(C)CCCC1 + chlorine (ClCl) -> CC1(OCCl)CCCC1 + hydrogen chloride (Cl)	-136.4	-131.4
COC1(C)CCCSC1 + chlorine (ClCl) -> CC1(OCCl)CCCSC1 + hydrogen chloride (Cl)	-131.4	-128.4
COC1(C)CCCSC1 + hydrogen peroxide (OO) -> COC1(C)CCCS(=O)C1 + water (O)	-215.6	-210.1
COC1(C=Cc2noc(C)n2)CCC1 + hydrogen bromide (Br) -> COC1(C(Br)Cc2noc(C)n2)CCC1	-60.4	-12.8
COC1(C=Cc2noc(C)n2)CCC1 + hydrogen ([H][H]) -> CCCC(C=Cc1noc(C)n1)OC	-131.2	-102.6